Vibrations, computed (isolated molecules, harmonic):

**C[C@H]1C[C@H]2[C@H](N(C)C)C[C@]3(F)OCCC[C@]23CCS1, C15H26FNOS**

Harmonic vibrations (cm^-1): 46, 79, 92, 107, 115, 155, 176, 197, 213, 236, 250, 255, 275, 285, 292, 301, 336, 345, 365, 373, 380, 402, 419, 436, 448, 489, 494, 541, 565, 573, 592, 625, 632, 645, 704, 711, 821, 848, 861, 886, 905, 913, 932, 941, 950, 961, 990, 1009, 1027, 1035, 1060, 1064, 1068, 1084, 1096, 1100, 1113, 1129, 1134, 1139, 1146, 1173, 1184, 1188, 1210, 1227, 1231, 1242, 1254, 1255, 1264, 1283, 1298, 1308, 1310, 1317, 1322, 1332, 1335, 1352, 1367, 1373, 1384, 1390, 1400, 1402, 1412, 1416, 1442, 1470, 1477, 1484, 1485, 1494, 1498, 1499, 1502, 1503, 1511, 1513, 1518, 1524, 1529, 2909, 2932, 2939, 3009, 3027, 3029, 3035, 3037, 3041, 3046, 3053, 3066, 3074, 3080, 3086, 3087, 3087, 3090, 3097, 3098, 3118, 3123, 3126, 3133, 3134, 3138
Zero-point energy: 251.1 kcal/mol
Entropy at 298.15 K (vibrations below 60 cm^-1 counted as 60): 556.0 J/(mol K)
Rotational constants (GHz): 0.419, 0.344, 0.242

**C[C@H]1C[C@H]2[C@@H](N(C)C)C[C@]3(F)OCCC[C@@]23CCS1, C15H26FNOS**

Harmonic vibrations (cm^-1): 49, 80, 103, 116, 124, 145, 182, 212, 216, 224, 240, 245, 252, 270, 289, 306, 324, 341, 358, 376, 386, 392, 403, 428, 439, 483, 511, 528, 546, 577, 605, 637, 671, 688, 707, 749, 795, 808, 833, 856, 872, 898, 910, 922, 925, 948, 974, 981, 995, 1025, 1040, 1047, 1072, 1079, 1093, 1103, 1115, 1122, 1133, 1154, 1161, 1165, 1186, 1187, 1212, 1227, 1230, 1239, 1243, 1256, 1261, 1277, 1287, 1294, 1314, 1316, 1331, 1343, 1351, 1363, 1367, 1376, 1381, 1408, 1411, 1417, 1421, 1445, 1454, 1473, 1478, 1479, 1484, 1488, 1491, 1498, 1502, 1505, 1511, 1515, 1516, 1527, 1531, 2948, 2997, 3019, 3025, 3030, 3032, 3036, 3049, 3054, 3056, 3062, 3066, 3070, 3071, 3077, 3082, 3091, 3095, 3111, 3111, 3125, 3128, 3129, 3132, 3138, 3150
Zero-point energy: 251.2 kcal/mol
Entropy at 298.15 K (vibrations below 60 cm^-1 counted as 60): 556.2 J/(mol K)
Rotational constants (GHz): 0.442, 0.344, 0.239

**C/N=C(\CCc1ccccc1)c1ccc(C)cc1, C17H19N**

Harmonic vibrations (cm^-1): 14, 22, 39, 47, 65, 82, 112, 113, 162, 175, 231, 292, 324, 329, 345, 365, 383, 412, 414, 463, 490, 505, 561, 577, 628, 649, 661, 685, 712, 732, 769, 779, 814, 834, 858, 861, 911, 921, 950, 968, 988, 995, 1001, 1005, 1007, 1019, 1036, 1047, 1050, 1064, 1090, 1091, 1110, 1132, 1160, 1170, 1179, 1200, 1204, 1212, 1238, 1243, 1323, 1324, 1330, 1338, 1350, 1367, 1376, 1417, 1430, 1436, 1487, 1489, 1494, 1496, 1502, 1510, 1521, 1534, 1551, 1615, 1632, 1654, 1660, 1686, 3013, 3039, 3047, 3060, 3081, 3096, 3105, 3118, 3126, 3127, 3165, 3170, 3171, 3173, 3185, 3195, 3198, 3207, 3211
Zero-point energy: 198.0 kcal/mol
Entropy at 298.15 K (vibrations below 60 cm^-1 counted as 60): 554.4 J/(mol K)
Rotational constants (GHz): 0.843, 0.229, 0.222

**C#Cc1c(/C=N\O)ccc2cncnc12, C11H7N3O**

Harmonic vibrations (cm^-1): 34, 77, 103, 132, 162, 198, 219, 278, 351, 366, 412, 419, 437, 462, 498, 536, 578, 590, 606, 640, 659, 669, 707, 729, 813, 837, 851, 880, 908, 930, 946, 977, 993, 1008, 1078, 1111, 1193, 1225, 1254, 1294, 1327, 1352, 1380, 1410, 1412, 1426, 1477, 1516, 1590, 1630, 1648, 1689, 2164, 3152, 3185, 3189, 3193, 3251, 3461, 3839
Zero-point energy: 99.3 kcal/mol
Entropy at 298.15 K (vibrations below 60 cm^-1 counted as 60): 453.3 J/(mol K)
Rotational constants (GHz): 1.152, 0.450, 0.328